Geometry, computed (isolated molecules, Å, at the energy minimum)

26
C7H8N6O4S
C -1.55 2.01 -0.29
O 0.74 2.59 -0.99
N -1.47 2.92 0.71
N -0.53 -1.63 2.08
H -2.02 2.74 1.53
H 2.52 1.61 -1.05
H -0.60 3.41 0.82
H 1.38 -3.71 0.46
H -0.67 -0.71 -0.23
H 1.34 -0.21 -2.38
H -1.21 0.50 -2.26
N 0.88 -2.84 0.56
N -0.63 -3.15 3.65
C 0.39 -0.61 -0.44
N -1.00 -2.01 3.31
O -2.39 1.14 -0.37
O 0.19 -3.66 2.57
C 0.74 0.31 -1.64
C 0.18 -2.66 1.70
N -0.36 1.04 -2.25
O 1.77 -2.32 -1.42
C 1.07 -1.95 -0.51
S 1.21 0.51 0.75
C -0.55 2.23 -1.44
H -0.92 3.06 -2.04
C 1.48 1.40 -0.84

Structure: NC(=O)[C@@H]1N[C@@H]2[C@@H](C(=O)Nc3nnno3)S[C@@H]2O1